# Bond lengths and angles (calculated, isolated molecules, atoms numbered as in the SMILES, hydrogens last)

## OCCCO[SiH2]O

bond: length (Å)
O1-C2: 1.430
C2-C3: 1.517
C3-C4: 1.518
C4-O5: 1.419
O5-Si6: 1.638
Si6-O7: 1.627
O1-H8: 0.958
C2-H9: 1.087
C2-H10: 1.091
C3-H11: 1.092
C3-H12: 1.094
C4-H13: 1.094
C4-H14: 1.090
Si6-H15: 1.478
Si6-H16: 1.464
O7-H17: 0.964

angle: value (degrees)
O1-C2-C3: 112.8
C2-C3-C4: 113.1
C3-C4-O5: 110.9
C4-O5-Si6: 121.9
O5-Si6-O7: 113.6

## OCCCO[SiH2]Oc1ccccc1

bond: length (Å)
O1-C2: 1.418
C2-C3: 1.521
C3-C4: 1.513
C4-O5: 1.435
O5-Si6: 1.634
Si6-O7: 1.638
O7-C8: 1.369
C8:C9: 1.392
C9:C10: 1.388
C10:C11: 1.392
C11:C12: 1.389
C12:C13: 1.392
C13:C8: 1.392
O1-H14: 0.962
C2-H15: 1.097
C2-H16: 1.088
C3-H17: 1.091
C3-H18: 1.092
C4-H19: 1.092
C4-H20: 1.093
Si6-H21: 1.468
Si6-H22: 1.468
C9-H23: 1.080
C10-H24: 1.081
C11-H25: 1.080
C12-H26: 1.081
C13-H27: 1.081

angle: value (degrees)
O1-C2-C3: 112.6
C2-C3-C4: 112.7
C3-C4-O5: 109.5
C4-O5-Si6: 122.2
O5-Si6-O7: 111.8
Si6-O7-C8: 129.0
O7-C8-C9: 117.0
O7-C8-C13: 122.6
C9-C8-C13: 120.4
C8-C9-C10: 119.7
C9-C10-C11: 120.5
C10-C11-C12: 119.4
C11-C12-C13: 120.7
C12-C13-C8: 119.4

## OCCO[SiH2]C1CC1

bond: length (Å)
O1-C2: 1.412
C2-C3: 1.508
C3-O4: 1.423
O4-Si5: 1.643
Si5-C6: 1.838
C6-C7: 1.519
C7-C8: 1.491
C8-C6: 1.518
O1-H9: 0.961
C2-H10: 1.089
C2-H11: 1.094
C3-H12: 1.094
C3-H13: 1.093
Si5-H14: 1.483
Si5-H15: 1.472
C6-H16: 1.083
C7-H17: 1.079
C7-H18: 1.081
C8-H19: 1.081
C8-H20: 1.079

angle: value (degrees)
O1-C2-C3: 111.3
C2-C3-O4: 107.4
C3-O4-Si5: 121.5
O4-Si5-C6: 112.8
Si5-C6-C7: 117.9
Si5-C6-C8: 119.4
C7-C6-C8: 58.8
C6-C7-C8: 60.6
C7-C8-C6: 60.6

## OCCO[SiH2][C@H]1CO1

bond: length (Å)
O1-C2: 1.413
C2-C3: 1.511
C3-O4: 1.417
O4-Si5: 1.634
Si5-C6: 1.881
C6-C7: 1.472
C7-O8: 1.424
O8-C6: 1.462
O1-H9: 0.968
C2-H10: 1.095
C2-H11: 1.089
C3-H12: 1.095
C3-H13: 1.090
Si5-H14: 1.475
Si5-H15: 1.470
C6-H16: 1.086
C7-H17: 1.082
C7-H18: 1.083

angle: value (degrees)
O1-C2-C3: 111.8
C2-C3-O4: 112.0
C3-O4-Si5: 125.3
O4-Si5-C6: 111.2
Si5-C6-C7: 121.9
Si5-C6-O8: 118.9
C7-C6-O8: 58.1
C6-C7-O8: 60.6
C7-O8-C6: 61.3

## OCCO[SiH2]CCO

bond: length (Å)
O1-C2: 1.411
C2-C3: 1.512
C3-O4: 1.425
O4-Si5: 1.647
Si5-C6: 1.865
C6-C7: 1.526
C7-O8: 1.428
O1-H9: 0.966
C2-H10: 1.090
C2-H11: 1.094
C3-H12: 1.092
C3-H13: 1.091
Si5-H14: 1.478
Si5-H15: 1.477
C6-H16: 1.094
C6-H17: 1.093
C7-H18: 1.095
C7-H19: 1.089
O8-H20: 0.965

angle: value (degrees)
O1-C2-C3: 112.3
C2-C3-O4: 109.9
C3-O4-Si5: 125.1
O4-Si5-C6: 106.2
Si5-C6-C7: 112.3
C6-C7-O8: 111.9